Computed reaction thermochemistry (isolated molecules, 298.15 K, ±3 kJ/mol)

reaction: type | ΔH (kJ/mol) | ΔG (kJ/mol)
O=C(O)c1ccc(C2CC2)s1 + [H][H] = CC(C)c1ccc(C(=O)O)s1: opening of the three-membered ring with hydrogen | -157.1 | -123.9
O=C(O)c1ccc(C2CC2)s1 + ClCl = O=C(O)c1cc(Cl)c(C2CC2)s1 + Cl: chlorination of the aromatic ring | -118.1 | -116.3
O=C(O)c1ccc(C2CC2)s1 + ClCl = O=C(O)c1ccc(C2CC2Cl)s1 + Cl: chlorination of a saturated carbon | -115.1 | -112.9
O=C(O)c1ccc(C2CC2)s1 = c1csc(C2CC2)c1 + O=C=O: loss of carbon dioxide | -16.0 | -60.8
O=C(O)c1ccc(C2CC2)s1 + CN = CNC(=O)c1ccc(C2CC2)s1 + O: condensation of the acid with methylamine | -24.6 | -23.5
O=C(O)c1ccc(C2CC2)s1 + [H][H] = CCCc1ccc(C(=O)O)s1: opening of the three-membered ring with hydrogen | -152.2 | -119.7
O=C(O)c1ccc(C2CC2)s1 + O[N+](=O)[O-] = O=C(O)c1sc(C2CC2)cc1[N+](=O)[O-] + O: nitration of the aromatic ring with nitric acid | -99.2 | -91.0
O=C(O)c1ccc(C2CC2)s1 + O[N+](=O)[O-] = O=C(O)c1cc([N+](=O)[O-])c(C2CC2)s1 + O: nitration of the aromatic ring with nitric acid | -117.2 | -111.2
COC(=O)C(N)C(=O)OCC(=O)O = COC(=O)C(N)C(=O)OC + O=C=O: loss of carbon dioxide | -33.0 | -79.9
COC(=O)C(N)C(=O)OCC(=O)O + O = CO + NC(C(=O)O)C(=O)OCC(=O)O: hydrolysis of the C(=O)-O bond | 14.6 | 14.0
COC(=O)C(N)C(=O)OCC(=O)O + CN = CNC(=O)COC(=O)C(N)C(=O)OC + O: condensation of the acid with methylamine | -39.7 | -36.0
COC(=O)C(N)C(=O)OCC(=O)O + C = CC(=O)O + COC(=O)C(N)C(=O)OC: exchange of groups with methane | 5.1 | -8.4
COC(=O)C(N)C(=O)OCC(=O)O + O = COC(=O)C(N)C(=O)O + O=C(O)CO: hydrolysis of the C(=O)-O bond | 2.6 | -4.0
COC(=O)C(N)C(=O)OCC(=O)O + C = COC(C)=O + NCC(=O)OCC(=O)O: exchange of groups with methane | 2.6 | -12.4
COC(=O)C(N)C(=O)OCC(=O)O + ClCl = COC(=O)C(N)C(=O)OC(Cl)C(=O)O + Cl: chlorination of a saturated carbon | -96.2 | -93.4
COC(=O)C(N)C(=O)OCC(=O)O + ClCl = COC(=O)C(N)(Cl)C(=O)OCC(=O)O + Cl: chlorination of a saturated carbon | -109.5 | -105.9
CSNC(C(=O)O)c1ccc([N+](=O)[O-])cc1 + CN = CNC(=O)C(NSC)c1ccc([N+](=O)[O-])cc1 + O: condensation of the acid with methylamine | -38.5 | -34.8
CSNC(C(=O)O)c1ccc([N+](=O)[O-])cc1 + ClCl = CSNC(C(=O)O)c1ccc([N+](=O)[O-])c(Cl)c1 + Cl: chlorination of the aromatic ring | -88.1 | -85.8
CSNC(C(=O)O)c1ccc([N+](=O)[O-])cc1 + ClCl = CSNC(Cl)(C(=O)O)c1ccc([N+](=O)[O-])cc1 + Cl: chlorination of a saturated carbon | -118.0 | -113.1
CSNC(C(=O)O)c1ccc([N+](=O)[O-])cc1 + CO = COC(=O)C(NSC)c1ccc([N+](=O)[O-])cc1 + O: esterification with methanol | -23.3 | -18.0
CSNC(C(=O)O)c1ccc([N+](=O)[O-])cc1 + ClCl = CSNC(C(=O)O)c1ccc([N+](=O)[O-])cc1Cl + Cl: chlorination of the aromatic ring | -114.6 | -110.5
CSNC(C(=O)O)c1ccc([N+](=O)[O-])cc1 + O[N+](=O)[O-] = CSNC(C(=O)O)c1ccc([N+](=O)[O-])c([N+](=O)[O-])c1 + O: nitration of the aromatic ring with nitric acid | -79.6 | -72.0
CSNC(C(=O)O)c1ccc([N+](=O)[O-])cc1 + C = CC(=O)O + CSNCc1ccc([N+](=O)[O-])cc1: exchange of groups with methane | 9.1 | -2.8
CSNC(C(=O)O)c1ccc([N+](=O)[O-])cc1 + 3 [H][H] = CSNC(C(=O)O)c1ccc(N)cc1 + 2 O: reduction of the nitro group with hydrogen | -458.7 | -445.3
CCC1CCC(OC(C)=O)C1 + C = CC + CC(=O)OC1CCC(C)C1: exchange of groups with methane | 10.7 | 7.5
CCC1CCC(OC(C)=O)C1 + O = CC(=O)O + CCC1CCC(O)C1: hydrolysis of the C(=O)-O bond | 18.9 | 12.6
CCC1CCC(OC(C)=O)C1 + ClCl = CCC1CCC(Cl)(OC(C)=O)C1 + Cl: chlorination of a saturated carbon | -124.7 | -119.1
CCC1CCC(OC(C)=O)C1 + ClCl = CCC1CCC(OC(=O)CCl)C1 + Cl: chlorination of a saturated carbon | -97.5 | -91.2